Interaction energies, calculated (gas phase, molecules kept rigid in the shapes that they have in contact, zero with the same shapes far apart, from a machine-learned potential, ±0.1 kcal/mol)

**hydrogen fluoride (F) and urea (NC(N)=O), H···O**

| distance (Å) | interaction energy (kcal/mol) |
| --- | --- |
| 1.19 | -2.0 |
| 1.39 | -13.1 |
| 1.59 | -15.4 |
| 1.79 | -14.3 |
| 1.99 | -12.1 |
| 2.29 | -8.8 |
| 2.59 | -6.1 |
| 3.09 | -3.4 |
| 3.59 | -1.9 |
| 4.59 | -0.8 |
| 5.59 | -0.4 |
| 7.59 | -0.2 |

**N#CC/C=C/Cl and acetonitrile (CC#N), Cl···C**

| distance (Å) | interaction energy (kcal/mol) |
| --- | --- |
| 3.45 | -3.1 |
| 3.65 | -4.9 |
| 3.85 | -5.3 |
| 4.05 | -5.1 |
| 4.25 | -4.6 |
| 4.55 | -3.7 |
| 4.85 | -3.0 |
| 5.35 | -2.0 |
| 5.85 | -1.4 |
| 6.85 | -0.7 |
| 7.85 | -0.4 |
| 9.85 | -0.2 |

**F[C@@H](Cl)CCl and acetic acid (CC(=O)O), Cl···H**

| distance (Å) | interaction energy (kcal/mol) |
| --- | --- |
| 1.95 | -2.5 |
| 2.15 | -6.4 |
| 2.35 | -7.3 |
| 2.55 | -6.8 |
| 2.75 | -5.9 |
| 3.05 | -4.5 |
| 3.35 | -3.3 |
| 3.85 | -2.0 |
| 4.35 | -1.2 |
| 5.35 | -0.5 |
| 6.35 | -0.3 |
| 8.35 | -0.1 |

**CC#CB(O)O and formaldehyde (C=O), H···O**

| distance (Å) | interaction energy (kcal/mol) |
| --- | --- |
| 1.46 | -1.6 |
| 1.66 | -6.2 |
| 1.86 | -7.2 |
| 2.06 | -6.7 |
| 2.26 | -5.7 |
| 2.56 | -4.2 |
| 2.86 | -2.9 |
| 3.36 | -1.6 |
| 3.86 | -0.9 |
| 4.86 | -0.3 |
| 5.86 | -0.1 |
| 7.86 | 0.0 |

**ClC[C@@H]1C=N1 and ethane (CC), Cl···C**

| distance (Å) | interaction energy (kcal/mol) |
| --- | --- |
| 3.42 | -1.2 |
| 3.62 | -2.1 |
| 3.82 | -2.3 |
| 4.02 | -2.2 |
| 4.22 | -1.9 |
| 4.52 | -1.5 |
| 4.82 | -1.2 |
| 5.32 | -0.7 |
| 5.82 | -0.4 |
| 6.82 | -0.2 |
| 7.82 | -0.1 |
| 9.82 | 0.0 |

**C=NC(=O)CF and thiophene (c1ccsc1), H···S**

| distance (Å) | interaction energy (kcal/mol) |
| --- | --- |
| 2.47 | -3.3 |
| 2.67 | -5.0 |
| 2.87 | -5.4 |
| 3.07 | -5.2 |
| 3.27 | -4.6 |
| 3.57 | -3.7 |
| 3.87 | -2.8 |
| 4.37 | -1.7 |
| 4.87 | -1.1 |
| 5.87 | -0.4 |
| 6.87 | -0.2 |
| 8.87 | 0.0 |